Calculated reaction enthalpies from bond strengths (gas phase, 298.15 K, bond dissociation enthalpies in kJ/mol, from a machine-learned potential, ±2 kJ/mol)

C[Si](C)(C)CCOC(F)(F)F + N → C[Si](C)(C)CCN + OC(F)(F)F: ΔH 9.7 kJ/mol
  broken: C-O in C[Si](C)(C)CCOC(F)(F)F 409.1, N-H in N 448.6
  formed: C-N in C[Si](C)(C)CCN 347.9, O-H in OC(F)(F)F 500.1

C[Si](C)(C)CCc1ccc(F)cc1 + ClCl → Cl + C[Si](C)(C)C(Cl)Cc1ccc(F)cc1: ΔH -124.5 kJ/mol
  broken: H-C in C[Si](C)(C)CCc1ccc(F)cc1 407.9, Cl-Cl in ClCl 242.0
  formed: H-Cl in Cl 431.1, C-Cl in C[Si](C)(C)C(Cl)Cc1ccc(F)cc1 343.3

ClCCC1CCC1 + BrBr → ClCBr + BrCC1CCC1: ΔH -6.6 kJ/mol
  broken: C-C in ClCCC1CCC1 368.4, Br-Br in BrBr 192.5
  formed: C-Br in ClCBr 270.5, C-Br in BrCC1CCC1 297.0

ClCCC1CO1 + Cl → ClCl + CCC1CO1: ΔH 119.4 kJ/mol
  broken: Cl-C in ClCCC1CO1 356.2, Cl-H in Cl 431.1
  formed: Cl-Cl in ClCl 242.0, C-H in CCC1CO1 425.9

ClCCCC1CCC1 + N → NCCCCl + C1CCC1: ΔH 48.5 kJ/mol
  broken: C-C in ClCCCC1CCC1 378.9, N-H in N 448.6
  formed: C-N in NCCCCl 361.4, C-H in C1CCC1 417.6

ClCCCOc1ccccc1 + BrBr → Br + ClC(Br)CCOc1ccccc1: ΔH -37.0 kJ/mol
  broken: H-C in ClCCCOc1ccccc1 410.9, Br-Br in BrBr 192.5
  formed: H-Br in Br 364.7, C-Br in ClC(Br)CCOc1ccccc1 275.7